# Computed enthalpies of isomers (isolated molecules, 298.15 K)

## C11H12FNS (±3 kJ/mol)

isomer                       enthalpy above the lowest of these (kJ/mol)
C=CCc1c(F)cc(C)c2c1NCS2      0
C=C[C@@H](CF)S/C=C/c1ccncc1  92

## C7H15ClSi (±0.8 kJ/mol)

isomer                  enthalpy above the lowest of these (kJ/mol)
C/C(=C\CCl)[Si](C)(C)C  0
C/C(=C/CCl)[Si](C)(C)C  2

## C11H20N2 (±1 kJ/mol)

isomer                                    enthalpy above the lowest of these (kJ/mol)
C1CC[C@@H]2[C@@H](NC1)N[C@@H]1CCC[C@H]21  0
C1CC[C@@H]2[C@@H](NC1)N[C@H]1CCC[C@@H]21  3
C1CC[C@@H]2[C@H](NC1)N[C@@H]1CCC[C@@H]21  25
C1CC[C@@H]2[C@@H](NC1)N[C@H]1CCC[C@H]21   44

## C15H17NO (±1.1 kJ/mol)

isomer                               enthalpy above the lowest of these (kJ/mol)
C=CO[C@@H](/C=C/c1ccc(C#N)cc1)C(C)C  0
C=CO[C@@H](/C=C\c1ccc(C#N)cc1)C(C)C  11